Distorted molecules: computed positions (Å), displacements from the relaxed shape (Å), forces (kcal/mol/Å, ±0.2) and work on the way back, half of force times distance (kcal/mol); atoms in the order of the SMILES, hydrogens last

CC(=O)[C@@H]1O[C@@H]1c1ccccc1

atom,x (Å),y (Å),z (Å),dx (Å),dy (Å),dz (Å),Fx (kcal/mol/Å),Fy (kcal/mol/Å),Fz (kcal/mol/Å),work (kcal/mol)
C1,0.931,1.175,1.934,0.000,0.000,0.000,0.3,0.0,0.1,0.0
C2,-0.325,1.839,1.457,0.000,0.000,0.000,-0.4,0.8,-0.4,0.0
O3,-0.384,3.008,1.139,0.000,0.000,0.000,0.3,-0.8,0.1,0.0
C4,-1.586,1.027,1.388,0.000,0.000,0.000,-0.2,-0.6,0.1,0.0
O5,-1.549,-0.328,1.841,0.000,0.000,0.000,0.1,0.3,-0.4,0.0
C6,-1.721,-0.097,0.445,0.000,0.000,0.000,0.3,0.3,0.0,0.0
C7,-0.621,-0.522,-0.464,0.000,0.000,0.000,-0.7,0.2,0.7,0.0
C8,0.048,-1.722,-0.238,0.000,0.000,0.000,-8.9,-9.9,19.3,0.0
C9,1.061,-2.127,-1.101,0.000,0.000,0.000,-50.3,-41.8,95.6,0.0
C10,1.248,-1.273,-2.058,-0.158,0.062,0.134,200.3,-79.7,-171.1,29.8
C11,0.740,-0.135,-2.417,0.000,0.000,0.000,-71.0,90.0,7.6,0.0
C12,-0.273,0.271,-1.555,0.000,0.000,0.000,-14.1,19.3,0.9,0.0
H13,1.197,0.354,1.268,0.000,0.000,0.000,-0.1,0.0,0.0,0.0
H14,0.762,0.739,2.918,0.000,0.000,0.000,0.0,-0.1,0.2,0.0
H15,1.731,1.907,1.969,0.000,0.000,0.000,0.0,0.1,0.0,0.0
H16,-2.478,1.583,1.647,0.000,0.000,0.000,0.0,0.2,0.2,0.0
H17,-2.727,-0.304,0.094,0.000,0.000,0.000,-0.2,0.1,0.1,0.0
H18,-0.215,-2.323,0.621,0.000,0.000,0.000,-2.4,1.0,1.7,0.0
H19,1.580,-3.058,-0.922,0.000,0.000,0.000,3.0,4.8,-7.6,0.0
H20,2.194,-1.651,-2.861,0.000,0.000,0.000,-58.5,23.5,49.8,0.0
H21,1.012,0.488,-3.257,0.000,0.000,0.000,5.0,-8.4,1.1,0.0
H22,-0.781,1.212,-1.717,0.000,0.000,0.000,-2.3,0.7,1.8,0.0

Sum of the work: 29.8 kcal/mol. Energy above the relaxed shape: 32.6 kcal/mol

CC(=O)O[SiH2]OCCc1ccccc1

atom,x (Å),y (Å),z (Å),dx (Å),dy (Å),dz (Å),Fx (kcal/mol/Å),Fy (kcal/mol/Å),Fz (kcal/mol/Å),work (kcal/mol)
C1,1.574,-0.663,2.373,-0.110,0.010,0.001,147.9,5.9,-59.2,8.1
C2,0.251,-0.797,2.009,-0.028,0.029,0.125,24.7,-119.5,-103.9,8.6
O3,-0.041,-1.776,1.317,0.094,-0.030,0.096,-31.7,10.3,11.4,1.1
O4,-0.479,0.156,2.259,0.039,-0.033,-0.010,-97.5,109.4,33.7,3.9
Si5,-2.100,0.196,1.848,0.045,0.047,-0.019,-1.7,-76.0,-9.9,1.7
O6,-2.425,0.393,0.301,0.003,-0.010,0.006,-5.7,47.4,9.8,0.2
C7,-2.445,-0.517,-0.719,-0.082,0.027,0.049,137.2,-14.8,-20.3,6.3
C8,-1.555,-0.026,-2.007,0.029,-0.079,-0.078,1.1,152.8,150.5,11.9
C9,-0.109,0.400,-1.645,0.035,0.077,-0.053,-85.6,-113.4,-40.4,4.8
C10,0.841,-0.673,-1.784,0.013,-0.017,0.008,62.2,110.7,45.6,0.4
C11,2.149,-0.477,-1.501,-0.007,-0.053,-0.047,5.4,44.5,22.7,1.7
C12,2.426,0.889,-0.887,-0.105,0.091,0.019,382.7,-345.0,-104.0,36.8
C13,1.620,1.656,-0.623,0.050,-0.125,0.073,-364.3,372.6,79.5,29.5
C14,0.085,1.575,-1.144,-0.158,0.032,-0.106,151.8,19.5,70.8,15.4
H15,1.658,-0.762,3.371,-0.027,-0.100,-0.090,14.0,2.9,82.8,4.1
H16,2.131,0.282,1.999,0.054,0.001,-0.029,-31.6,-29.8,18.4,1.1
H17,2.161,-1.532,1.924,-0.132,-0.044,-0.076,-18.4,27.0,14.1,-0.1
H18,-2.680,-1.135,2.265,0.028,-0.008,-0.067,7.1,13.3,-1.2,-0.1
H19,-2.641,1.193,2.605,0.042,-0.115,0.028,-16.2,46.3,24.5,2.7
H20,-3.349,-0.646,-1.113,0.034,0.118,-0.030,-89.7,-15.2,-24.9,2.0
H21,-1.969,-1.431,-0.321,-0.081,0.034,0.105,-12.2,-2.4,-13.5,0.3
H22,-1.957,1.014,-2.234,0.120,0.038,0.002,-9.0,-36.0,-7.9,1.2
H23,-1.669,-0.670,-2.709,-0.025,-0.023,0.055,-12.4,-92.8,-108.8,1.8
H24,0.699,-1.505,-2.255,0.158,0.107,-0.041,-48.3,-111.4,-58.3,8.6
H25,2.932,-1.254,-1.674,0.036,-0.059,-0.053,-17.0,23.4,5.5,1.1
H26,3.596,1.034,-0.717,0.031,0.050,-0.068,-59.5,-1.0,-0.2,0.9
H27,1.850,2.710,-0.184,-0.004,-0.025,0.087,-6.4,-46.2,-14.5,0.0
H28,-0.527,2.369,-0.855,-0.023,0.061,0.017,-26.9,17.5,-2.5,-0.8

Sum of the work: 153.3 kcal/mol. Energy above the relaxed shape: 141.9 kcal/mol

NCCC=C=COC(F)(F)F

atom,x (Å),y (Å),z (Å),dx (Å),dy (Å),dz (Å),Fx (kcal/mol/Å),Fy (kcal/mol/Å),Fz (kcal/mol/Å),work (kcal/mol)
N1,-0.229,0.511,-2.946,0.096,0.113,-0.006,35.2,-237.2,45.8,11.8
C2,0.822,0.472,-1.922,0.062,0.031,0.040,-202.7,-66.5,66.6,6.0
C3,0.395,1.343,-0.761,0.036,0.034,0.014,77.0,-175.9,90.8,1.0
C4,-0.770,0.659,-0.032,0.044,-0.065,0.009,-37.8,30.0,-154.0,2.5
C5,-0.799,0.496,1.188,0.008,0.043,-0.051,-9.3,-56.1,173.2,5.7
C6,-0.892,0.099,2.469,-0.119,-0.098,-0.047,-12.3,143.8,14.2,6.6
O7,-0.426,-0.974,3.090,-0.093,0.017,-0.022,27.0,-69.8,28.1,2.2
C8,0.071,-1.956,2.377,-0.116,-0.009,0.057,46.6,10.0,-83.2,5.1
F9,0.446,-2.991,3.051,-0.115,-0.045,-0.049,3.5,7.4,13.6,0.7
F10,1.339,-1.446,1.631,0.083,0.081,-0.009,-72.3,-32.2,41.1,4.5
F11,-0.774,-2.375,1.412,-0.086,0.040,-0.020,20.6,9.3,11.9,0.8
H12,-0.410,1.267,-3.393,-0.023,-0.012,0.041,-19.0,134.6,-91.6,2.5
H13,0.001,-0.452,-3.545,0.153,-0.138,0.090,-31.5,94.1,29.6,7.6
H14,1.609,0.729,-2.326,-0.093,-0.092,0.047,192.2,53.8,-75.2,13.2
H15,0.750,-0.613,-1.676,-0.193,-0.037,-0.061,22.7,20.9,11.1,2.9
H16,1.259,1.430,-0.018,0.059,0.006,0.075,-29.1,9.4,-24.2,1.7
H17,-0.006,2.136,-1.069,-0.098,-0.169,0.073,-54.4,161.8,-57.7,13.1
H18,-1.747,0.490,-0.683,-0.059,0.007,-0.047,50.2,3.7,28.8,2.1
H19,-1.010,0.890,3.405,0.083,0.009,0.121,-6.7,-41.0,-68.8,4.6

Sum of the work: 94.6 kcal/mol. Energy above the relaxed shape: 94.0 kcal/mol

N#Cc1ccc(C[C@@H]([SiH3])C(=O)O)cc1

atom,x (Å),y (Å),z (Å),dx (Å),dy (Å),dz (Å),Fx (kcal/mol/Å),Fy (kcal/mol/Å),Fz (kcal/mol/Å),work (kcal/mol)
N1,3.933,3.182,-2.851,0.017,-0.001,0.012,-18.8,-13.0,14.1,0.1
C2,3.195,2.589,-2.165,-0.022,0.005,-0.004,30.2,18.6,-19.5,0.2
C3,2.367,1.842,-1.292,0.016,0.004,0.001,-25.8,-6.5,13.7,0.2
C4,2.687,0.507,-0.946,0.016,-0.015,0.008,-34.5,38.0,5.6,0.5
C5,1.847,-0.175,-0.125,0.015,0.015,-0.013,-36.9,9.7,19.8,0.3
C6,0.631,0.420,0.396,-0.040,0.030,-0.008,37.7,-54.9,-3.9,1.6
C7,-0.245,-0.442,1.268,-0.002,-0.030,-0.024,15.8,11.5,25.4,0.5
C8,-1.188,-1.311,0.485,0.006,0.003,-0.003,-31.4,10.4,20.3,0.1
Si9,-2.142,-2.492,1.629,-0.034,0.003,-0.024,16.1,-8.3,11.0,0.4
C10,-2.199,-0.480,-0.256,-0.012,0.024,0.030,19.8,-50.1,-41.3,1.3
O11,-2.619,0.585,0.036,0.001,0.013,-0.008,-15.4,28.1,11.2,-0.1
O12,-2.569,-1.153,-1.423,0.024,-0.017,-0.017,-31.7,45.2,7.9,0.8
C13,0.312,1.690,0.062,-0.050,-0.015,0.004,21.5,30.1,-22.5,0.8
C14,1.197,2.419,-0.787,0.003,-0.010,-0.003,-9.1,-8.3,13.0,0.0
H15,3.546,0.080,-1.312,-0.025,0.008,0.035,42.2,-21.2,-18.0,0.9
H16,2.090,-1.181,0.160,0.005,0.027,0.005,0.5,-7.4,2.5,0.1
H17,0.394,-1.027,1.977,0.035,0.007,0.020,-12.4,6.5,-15.6,0.4
H18,-0.863,0.207,1.877,-0.025,-0.051,-0.035,-0.6,5.5,7.1,0.3
H19,-0.657,-1.901,-0.193,-0.020,0.032,0.025,16.0,-23.7,-30.0,0.9
H20,-1.086,-3.345,2.314,0.011,0.018,0.029,-12.9,7.1,-8.6,0.1
H21,-3.107,-3.309,0.873,-0.025,0.000,-0.033,1.4,0.0,0.3,0.0
H22,-2.832,-1.709,2.672,-0.038,-0.009,-0.015,-0.6,0.6,-1.8,0.0
H23,-3.280,-0.557,-1.830,-0.027,0.006,-0.014,31.9,-27.9,15.6,0.6
H24,-0.590,2.117,0.456,-0.051,-0.040,0.010,-3.7,8.0,-1.2,0.1
H25,0.966,3.450,-0.997,0.011,0.000,0.052,0.7,2.0,-5.1,0.1

Sum of the work: 10.3 kcal/mol. Energy above the relaxed shape: 10.3 kcal/mol

COC(=O)[C@@H](C=O)/C=C/CCO

atom,x (Å),y (Å),z (Å),dx (Å),dy (Å),dz (Å),Fx (kcal/mol/Å),Fy (kcal/mol/Å),Fz (kcal/mol/Å),work (kcal/mol)
C1,-3.201,-1.977,0.850,-0.015,-0.024,-0.029,66.5,-7.8,70.5,1.4
O2,-2.803,-0.914,0.035,-0.013,-0.051,0.001,6.7,16.2,-19.5,0.5
C3,-1.490,-0.619,0.070,-0.005,-0.025,0.018,-70.6,69.0,-70.6,1.3
O4,-0.709,-1.178,0.692,-0.038,0.060,0.028,86.5,-69.5,73.8,2.7
C5,-1.144,0.580,-0.830,0.032,-0.056,-0.047,-48.8,48.1,78.2,4.0
C6,-1.578,1.933,-0.012,-0.026,0.049,-0.007,-12.9,-108.6,130.1,2.9
O7,-1.890,1.938,1.230,0.001,0.051,0.079,24.4,-1.0,-109.8,4.4
C8,0.263,0.679,-1.152,-0.015,0.009,0.009,18.5,-3.5,-2.3,0.2
C9,1.205,1.161,-0.335,-0.017,0.010,0.015,36.5,-46.1,-57.4,1.0
C10,2.710,0.792,-0.567,0.033,-0.103,-0.021,-52.3,87.0,28.5,5.6
C11,3.020,-0.317,0.402,-0.077,-0.064,0.021,123.9,31.7,-66.7,6.5
O12,2.374,-1.433,0.136,-0.027,0.014,0.033,15.4,-77.3,-24.8,1.2
H13,-4.219,-1.995,0.851,0.042,0.032,0.080,-63.4,-10.3,-16.0,2.1
H14,-2.692,-2.937,0.616,0.008,-0.067,0.058,-12.2,16.6,-1.5,0.6
H15,-2.979,-1.734,1.958,-0.066,0.006,0.049,3.3,-8.6,-37.7,1.1
H16,-1.831,0.580,-1.616,-0.023,-0.038,0.058,-16.9,-2.2,-39.1,0.9
H17,-1.472,2.794,-0.532,-0.008,-0.025,0.050,4.3,67.8,-41.0,1.9
H18,0.525,0.151,-2.042,-0.038,-0.016,0.034,12.6,-2.9,-11.9,0.4
H19,0.963,1.564,0.583,0.032,-0.052,-0.006,-12.2,22.6,42.5,0.9
H20,3.201,1.783,-0.330,-0.073,0.006,-0.022,5.3,-29.8,1.8,0.3
H21,2.869,0.661,-1.613,-0.008,0.054,-0.035,5.4,-20.0,-13.8,0.3
H22,3.001,0.005,1.370,0.045,-0.045,-0.053,-14.7,23.3,65.0,2.6
H23,4.177,-0.508,0.242,0.023,-0.036,0.005,-46.2,0.1,7.0,0.5
H24,1.484,-1.378,0.355,0.016,-0.061,0.045,-59.2,5.4,14.6,0.3

Sum of the work: 43.6 kcal/mol. Energy above the relaxed shape: 44.1 kcal/mol